Computed enthalpies of homolysis (gas phase, 298.15 K, ±0.5 kcal/mol)

**C#CC(=O)CCC(=O)O**

bond: radicals formed | enthalpy of homolysis (kcal/mol)
C-C: [C]#C + O=[C]CCC(=O)O | 115.9
C-C: C#C[C]=O + [CH2]CC(=O)O | 84.7
C-C: C#CC([CH2])=O + [CH2]C(=O)O | 81.1
C-C: C#CC(=O)C[CH2] + O=[C]O | 93.6
C-O: C#CC(=O)CC[C]=O + hydroxyl radical, [OH] | 110.3
C-H: [C]#CC(=O)CCC(=O)O + hydrogen atom, [H] | 132.4
C-H: C#CC(=O)[CH]CC(=O)O + hydrogen atom, [H] | 92.8
C-H: C#CC(=O)C[CH]C(=O)O + hydrogen atom, [H] | 95.6
O-H: C#CC(=O)CCC([O])=O + hydrogen atom, [H] | 110.6

**CN(C)C1=CCC1**

C-N: methyl radical, [CH3] + C[N]C1=CCC1 | 67.6
C-N: C[N]C + [C]1=CCC1 | 99.9
C-H: [CH2]N(C)C1=CCC1 + hydrogen atom, [H] | 90.9
C-H: CN(C)C1=[C]CC1 + hydrogen atom, [H] | 113.4
C-H: CN(C)C1=C[CH]C1 + hydrogen atom, [H] | 91.0
C-H: CN(C)C1=CC[CH]1 + hydrogen atom, [H] | 92.1

**N#CCC(O)CN**

C-C: [C]#N + [CH2]C(O)CN | 122.3
C-C: [CH2]C#N + NC[CH]O | 80.0
C-O: N#CC[CH]CN + hydroxyl radical, [OH] | 99.4
C-C: N#CC[CH]O + [CH2]N | 83.7
C-N: [CH2]C(O)CC#N + amino radical, [NH2] | 89.4
C-H: N#C[CH]C(O)CN + hydrogen atom, [H] | 94.0
C-H: N#CC[C](O)CN + hydrogen atom, [H] | 93.8
O-H: N#CCC([O])CN + hydrogen atom, [H] | 108.2
C-H: N#CCC(O)[CH]N + hydrogen atom, [H] | 94.4
N-H: N#CCC(O)C[NH] + hydrogen atom, [H] | 100.6

**C#CC=CC(=O)CSC**

C-C: [C]#C + [CH]=CC(=O)CSC | 138.3
C-C: [CH]=CC#C + CSC[C]=O | 98.9
C-C: C#CC=C[C]=O + [CH2]SC | 76.9
C-S: C#CC=CC([CH2])=O + C[S] | 68.6
C-S: C#CC=CC(=O)C[S] + methyl radical, [CH3] | 75.5
C-H: [C]#CC=CC(=O)CSC + hydrogen atom, [H] | 131.9
C-H: C#C[C]=CC(=O)CSC + hydrogen atom, [H] | 100.7
C-H: C#CC=[C]C(=O)CSC + hydrogen atom, [H] | 112.1
C-H: C#CC=CC(=O)[CH]SC + hydrogen atom, [H] | 85.3
C-H: C#CC=CC(=O)CS[CH2] + hydrogen atom, [H] | 94.7

**NCc1cc(CF)on1**

C-N: amino radical, [NH2] + [CH2]c1cc(CF)on1 | 76.4
C-C: [CH2]N + FCc1c[c]no1 | 101.4
C-C: NCc1c[c]on1 + [CH2]F | 109.1
C-F: [CH2]c1cc(CN)no1 + fluorine atom, [F] | 96.3
N-H: [NH]Cc1cc(CF)on1 + hydrogen atom, [H] | 100.6
C-H: N[CH]c1cc(CF)on1 + hydrogen atom, [H] | 83.1
C-H: NCc1[c]c(CF)on1 + hydrogen atom, [H] | 121.8
C-H: NCc1cc([CH]F)on1 + hydrogen atom, [H] | 88.2

**[SiH3]CC1CC1**

C-Si: [SiH3] + [CH2]C1CC1 | 82.8
C-C: [CH2][SiH3] + [CH]1CC1 | 95.5
Si-H: [SiH2]CC1CC1 + hydrogen atom, [H] | 92.5
C-H: [SiH3][CH]C1CC1 + hydrogen atom, [H] | 94.3
C-H: [SiH3]C[C]1CC1 + hydrogen atom, [H] | 104.6
C-H: [SiH3]CC1[CH]C1 + hydrogen atom, [H] | 108.5